Calculated electron affinities of radicals (isolated molecules, 298.15 K, ±2 kJ/mol):

radical: anion | electron affinity (kJ/mol)
- O=C([N]CCO)OCC(F)(F)F: O=C([N-]CCO)OCC(F)(F)F | 328.9
- [O]CCNC(=O)OCC(F)(F)F: O=C(NCC[O-])OCC(F)(F)F | 258.2
- O=C([N]CCO)OCC1CC1: O=C([N-]CCO)OCC1CC1 | 289.2
- [O]CCNC(=O)OCC1CC1: O=C(NCC[O-])OCC1CC1 | 235.4
- O=C([N]CCO)OCCc1ccccc1: O=C([N-]CCO)OCCc1ccccc1 | 299.5
- [O]CCNC(=O)OCCc1ccccc1: O=C(NCC[O-])OCCc1ccccc1 | 246.1
- O=C([N]CCO)OCCl: O=C([N-]CCO)OCCl | 320.2
- [O]CCNC(=O)OCCl: O=C(NCC[O-])OCCl | 260.7